Conformers, computed (gas phase, atoms numbered as in the SMILES, hydrogens last, from a machine-learned potential, ±0.1 kcal/mol):

O=C[C@H](CCC(=O)O)c1cccs1:

conformer,shape,energy above the lowest (kcal/mol)
1,O1-C2-C3-C4 1°; C2-C3-C4-C5 -177°; C3-C4-C5-C6 -64°; C4-C5-C6-O7 -1°; C5-C6-O8-H20 180°,0.00
2,O1-C2-C3-C4 113°; C2-C3-C4-C5 176°; C3-C4-C5-C6 -67°; C4-C5-C6-O7 -4°; C5-C6-O8-H20 179°,1.65
3,O1-C2-C3-C4 -1°; C2-C3-C4-C5 -69°; C3-C4-C5-C6 -177°; C4-C5-C6-O7 1°; C5-C6-O8-H20 -180°,1.75
4,O1-C2-C3-C4 6°; C2-C3-C4-C5 68°; C3-C4-C5-C6 179°; C4-C5-C6-O7 4°; C5-C6-O8-H20 -179°,1.84
5,O1-C2-C3-C4 -103°; C2-C3-C4-C5 57°; C3-C4-C5-C6 -82°; C4-C5-C6-O7 -13°; C5-C6-O8-H20 180°,2.09

O=C[C@H](CCCl)C1CCC1:

conformer,shape,energy above the lowest (kcal/mol)
1,O1-C2-C3-C4 7°; C2-C3-C4-C5 68°; C3-C4-C5-Cl6 64°; C2-C3-C7-C8 -64°,0.00
2,O1-C2-C3-C4 118°; C2-C3-C4-C5 166°; C3-C4-C5-Cl6 -61°; C2-C3-C7-C8 -167°,1.40
3,O1-C2-C3-C4 122°; C2-C3-C4-C5 -68°; C3-C4-C5-Cl6 177°; C2-C3-C7-C8 -176°,1.80
4,O1-C2-C3-C4 102°; C2-C3-C4-C5 56°; C3-C4-C5-Cl6 59°; C2-C3-C7-C8 -172°,1.97
5,O1-C2-C3-C4 -4°; C2-C3-C4-C5 -65°; C3-C4-C5-Cl6 -81°; C2-C3-C7-C8 -64°,2.06

O=C[C@H](CCCl)c1ccc(F)cc1:

conformer,shape,energy above the lowest (kcal/mol)
1,O1-C2-C3-C4 6°; C2-C3-C4-C5 -180°; C3-C4-C5-Cl6 -62°; C2-C3-C7-C8 -127°,0.00
2,O1-C2-C3-C4 9°; C2-C3-C4-C5 68°; C3-C4-C5-Cl6 64°; C2-C3-C7-C8 56°,0.54
3,O1-C2-C3-C4 5°; C2-C3-C4-C5 177°; C3-C4-C5-Cl6 -179°; C2-C3-C7-C8 -119°,1.83
4,O1-C2-C3-C4 9°; C2-C3-C4-C5 69°; C3-C4-C5-Cl6 178°; C2-C3-C7-C8 -121°,1.99
5,O1-C2-C3-C4 0°; C2-C3-C4-C5 -70°; C3-C4-C5-Cl6 -178°; C2-C3-C7-C8 -144°,2.60

O=C[C@H](CCCl)c1ccc([N+](=O)[O-])cc1:

conformer,shape,energy above the lowest (kcal/mol)
1,O1-C2-C3-C4 6°; C2-C3-C4-C5 -180°; C3-C4-C5-Cl6 -60°; C2-C3-C7-C8 -126°; C9-C10-N11-O12 1°,0.00
2,O1-C2-C3-C4 8°; C2-C3-C4-C5 69°; C3-C4-C5-Cl6 64°; C2-C3-C7-C8 56°; C9-C10-N11-O12 180°,0.46
3,O1-C2-C3-C4 4°; C2-C3-C4-C5 176°; C3-C4-C5-Cl6 -178°; C2-C3-C7-C8 62°; C9-C10-N11-O12 -180°,2.01
4,O1-C2-C3-C4 9°; C2-C3-C4-C5 69°; C3-C4-C5-Cl6 178°; C2-C3-C7-C8 59°; C9-C10-N11-O12 1°,2.07
5,O1-C2-C3-C4 147°; C2-C3-C4-C5 -77°; C3-C4-C5-Cl6 64°; C2-C3-C7-C8 -141°; C9-C10-N11-O12 179°,2.68

O=C[C@H](CCF)C1CCC1:

conformer,shape,energy above the lowest (kcal/mol)
1,O1-C2-C3-C4 9°; C2-C3-C4-C5 69°; C3-C4-C5-F6 62°; C2-C3-C7-C8 -169°,0.00
2,O1-C2-C3-C4 7°; C2-C3-C4-C5 74°; C3-C4-C5-F6 63°; C2-C3-C7-C8 -175°,0.91
3,O1-C2-C3-C4 -3°; C2-C3-C4-C5 -69°; C3-C4-C5-F6 -74°; C2-C3-C7-C8 -170°,1.04
4,O1-C2-C3-C4 16°; C2-C3-C4-C5 66°; C3-C4-C5-F6 61°; C2-C3-C7-C8 -48°,1.21
5,O1-C2-C3-C4 -1°; C2-C3-C4-C5 -71°; C3-C4-C5-F6 -179°; C2-C3-C7-C8 -173°,2.05